Bond lengths and angles, computed (isolated molecules, atoms numbered as in the SMILES, hydrogens last)

**C(=N\[C@@]12CCNC[C@@H]1CCCSC2)/c1cc2ncccc2nn1**

bond: length (Å)
- C1=N2: 1.271
- N2-C3: 1.464
- C3-C4: 1.541
- C4-C5: 1.527
- C5-N6: 1.458
- N6-C7: 1.459
- C7-C8: 1.532
- C8-C9: 1.529
- C9-C10: 1.529
- C10-C11: 1.527
- C11-S12: 1.805
- S12-C13: 1.807
- C1-C14: 1.473
- C14:C15: 1.377
- C15:C16: 1.397
- C16:N17: 1.367
- N17:C18: 1.310
- C18:C19: 1.422
- C19:C20: 1.365
- C20:C21: 1.415
- C21:N22: 1.361
- N22:N23: 1.299
- C8-C3: 1.543
- N23:C14: 1.363
- C13-C3: 1.547
- C21:C16: 1.411

angle: value (degrees)
- N2-C1-C14: 120.4
- C1-N2-C3: 118.2
- N2-C3-C4: 107.7
- N2-C3-C8: 107.1
- N2-C3-C13: 114.3
- C4-C3-C8: 106.5
- C4-C3-C13: 107.8
- C8-C3-C13: 113.0
- C3-C4-C5: 112.2
- C4-C5-N6: 113.6
- C5-N6-C7: 111.9
- N6-C7-C8: 114.3
- C7-C8-C9: 112.1
- C7-C8-C3: 111.6

**O=C1N[C@@H](CF)[C@@H]1C(F)F**

bond: length (Å)
- O1=C2: 1.199
- C2-N3: 1.365
- N3-C4: 1.465
- C4-C5: 1.502
- C5-F6: 1.386
- C4-C7: 1.548
- C7-C8: 1.500
- C8-F9: 1.357
- C8-F10: 1.361
- C7-C2: 1.546

angle: value (degrees)
- O1-C2-N3: 134.1
- O1-C2-C7: 134.8
- N3-C2-C7: 91.0
- C2-N3-C4: 95.9
- N3-C4-C5: 114.5
- N3-C4-C7: 87.3
- C5-C4-C7: 115.3
- C4-C5-F6: 108.9
- C4-C7-C8: 116.8
- C4-C7-C2: 85.6
- C8-C7-C2: 115.0
- C7-C8-F9: 110.3
- C7-C8-F10: 109.7
- F9-C8-F10: 107.0